# Proton affinities, computed (isolated molecules, 298.15 K, ±0.5 kcal/mol)

## O=S(=O)(CF)NCO

ion formed	atom	proton affinity (kcal/mol)
O=S(=[OH+])(CF)NCO	O	187.8
O=S(=O)(CF)NC[OH2+]	O	187.1

## O=Cc1ccc2cc(-c3ccccc3)oc2c1

ion formed	atom	proton affinity (kcal/mol)
[OH+]=Cc1ccc2cc(-c3ccccc3)oc2c1	O	210.6

## Cc1cccc(NC(=O)CN(C)C)c1

ion formed	atom	proton affinity (kcal/mol)
Cc1cccc(NC(=O)C[NH+](C)C)c1	N	229.8
Cc1cccc(NC(=[OH+])CN(C)C)c1	O	222.0

## C=C(C)C(O)C(O)CBr

ion formed	atom	proton affinity (kcal/mol)
C=C(C)C(O)C([OH2+])CBr	O	196.5
C=C(C)C([OH2+])C(O)CBr	O	195.9

## C=NC(=O)CC1CC1

ion formed	atom	proton affinity (kcal/mol)
C=[NH+]C(=O)CC1CC1	N	211.8
C=NC(=[OH+])CC1CC1	O	204.3